Vibrations, calculated (isolated molecules, harmonic)

COc1cccc2c(/C=N\O)cccc12, C12H11NO2

Harmonic vibrations (cm^-1): 37, 69, 103, 151, 173, 188, 234, 240, 267, 300, 350, 402, 440, 470, 473, 499, 508, 551, 584, 603, 658, 681, 742, 792, 795, 809, 842, 869, 875, 888, 918, 938, 959, 979, 999, 1070, 1092, 1110, 1176, 1184, 1185, 1207, 1223, 1237, 1271, 1301, 1340, 1362, 1395, 1412, 1445, 1451, 1483, 1504, 1506, 1518, 1552, 1632, 1637, 1670, 1692, 3025, 3094, 3160, 3174, 3189, 3193, 3213, 3222, 3225, 3227, 3840
Zero-point energy: 5.616 eV
Entropy at 298.15 K (vibrations below 60 cm^-1 counted as 60): 462.3 J/(mol K)
Rotational constants (GHz): 1.371, 0.376, 0.303

CC(=O)c1cccnc1-c1ccc(Cl)cc1, C13H10ClNO

Harmonic vibrations (cm^-1): 29, 48, 65, 89, 106, 128, 166, 203, 258, 264, 325, 353, 364, 418, 432, 489, 507, 541, 572, 601, 627, 641, 660, 730, 740, 793, 811, 821, 847, 858, 973, 976, 989, 999, 1006, 1032, 1038, 1051, 1059, 1109, 1121, 1122, 1136, 1197, 1225, 1263, 1300, 1306, 1326, 1336, 1393, 1426, 1463, 1476, 1481, 1487, 1534, 1599, 1618, 1628, 1645, 1740, 3053, 3132, 3162, 3177, 3180, 3197, 3202, 3213, 3215, 3216
Zero-point energy: 5.349 eV
Entropy at 298.15 K (vibrations below 60 cm^-1 counted as 60): 495.4 J/(mol K)
Rotational constants (GHz): 0.984, 0.273, 0.227

CC(C)C[C@](N)(C#N)[S@](C)=O, C7H14N2OS

Harmonic vibrations (cm^-1): 59, 74, 91, 128, 137, 182, 205, 221, 238, 240, 272, 299, 324, 337, 368, 382, 407, 428, 461, 468, 589, 699, 730, 771, 855, 894, 914, 932, 951, 963, 980, 983, 1039, 1107, 1120, 1161, 1206, 1224, 1282, 1325, 1331, 1371, 1379, 1402, 1410, 1426, 1457, 1473, 1486, 1496, 1502, 1512, 1521, 1662, 2280, 3026, 3028, 3031, 3048, 3056, 3085, 3100, 3107, 3115, 3126, 3154, 3164, 3478, 3572
Zero-point energy: 5.694 eV
Entropy at 298.15 K (vibrations below 60 cm^-1 counted as 60): 476.4 J/(mol K)
Rotational constants (GHz): 1.294, 0.701, 0.593

CN[C@]1(NC(=O)Nc2cccc(CN)c2)CCC[C@@]1(Cl)C(N)=O, C15H22ClN5O2

Harmonic vibrations (cm^-1): 12, 24, 37, 52, 58, 64, 86, 87, 114, 121, 135, 162, 175, 201, 228, 238, 254, 263, 269, 273, 293, 320, 342, 352, 357, 371, 399, 428, 434, 449, 463, 468, 516, 539, 594, 622, 628, 636, 659, 674, 697, 707, 732, 758, 778, 791, 805, 809, 827, 832, 843, 876, 902, 928, 934, 939, 985, 1001, 1002, 1014, 1020, 1050, 1054, 1072, 1089, 1107, 1109, 1112, 1116, 1128, 1160, 1177, 1186, 1207, 1213, 1218, 1244, 1250, 1264, 1284, 1295, 1311, 1314, 1344, 1346, 1350, 1354, 1402, 1419, 1458, 1464, 1488, 1498, 1501, 1508, 1513, 1520, 1530, 1532, 1558, 1579, 1606, 1642, 1656, 1663, 1726, 1748, 2989, 2996, 3052, 3075, 3082, 3088, 3092, 3116, 3131, 3135, 3145, 3153, 3185, 3209, 3257, 3492, 3502, 3536, 3592, 3599, 3628, 3739
Zero-point energy: 10.212 eV
Entropy at 298.15 K (vibrations below 60 cm^-1 counted as 60): 669.7 J/(mol K)
Rotational constants (GHz): 0.578, 0.100, 0.096

O[C@H](S)/C=C/CF, C4H7FOS

Harmonic vibrations (cm^-1): 68, 96, 164, 220, 251, 278, 301, 364, 412, 565, 632, 741, 786, 904, 950, 995, 1014, 1049, 1127, 1147, 1219, 1276, 1293, 1322, 1331, 1405, 1427, 1509, 1733, 2701, 3020, 3045, 3087, 3188, 3203, 3837
Zero-point energy: 2.892 eV
Entropy at 298.15 K (vibrations below 60 cm^-1 counted as 60): 378.0 J/(mol K)
Rotational constants (GHz): 4.236, 0.985, 0.849

O[C@H](S)/C=C\CF, C4H7FOS

Harmonic vibrations (cm^-1): 28, 96, 179, 220, 284, 301, 328, 398, 411, 498, 630, 721, 762, 902, 979, 986, 1016, 1044, 1059, 1138, 1234, 1266, 1267, 1317, 1371, 1409, 1449, 1502, 1715, 2699, 3021, 3086, 3138, 3170, 3192, 3829
Zero-point energy: 2.892 eV
Entropy at 298.15 K (vibrations below 60 cm^-1 counted as 60): 375.8 J/(mol K)
Rotational constants (GHz): 4.831, 0.968, 0.919